Effects of one substituent (computed, isolated molecules, 298.15 K, ±0.5 kcal/mol):

Addition of methanol to the carbonyl group with CO

- methoxymethyl: COCCC(=O)C[SiH3], COCCC(O)(C[SiH3])OC, -6.2
- 4-methoxyphenyl: COc1ccc(CC(=O)C[SiH3])cc1, COc1ccc(CC(O)(C[SiH3])OC)cc1, -8.1
- 4-methylphenyl: Cc1ccc(CC(=O)C[SiH3])cc1, COC(O)(C[SiH3])Cc1ccc(C)cc1, -8.1
- H: CC(=O)C[SiH3], COC(C)(O)C[SiH3], -7.8
- phenyl: O=C(C[SiH3])Cc1ccccc1, COC(O)(C[SiH3])Cc1ccccc1, -8.1

Oxime formation with NO

substituent: molecule, product, reaction enthalpy (kcal/mol)
- acetoxy: CC(=O)OCC(=O)COS(C)(=O)=O, CC(=O)OCC(COS(C)(=O)=O)=NO + O, -11.0
- benzyl: CS(=O)(=O)OCC(=O)CCc1ccccc1, CS(=O)(=O)OCC(CCc1ccccc1)=NO + O, -11.0
- methyl: CCC(=O)COS(C)(=O)=O, CCC(COS(C)(=O)=O)=NO + O, -9.4
- H: CC(=O)COS(C)(=O)=O, CC(COS(C)(=O)=O)=NO + O, -10.3
- tert-butyl: CC(C)(C)CC(=O)COS(C)(=O)=O, CC(C)(C)CC(COS(C)(=O)=O)=NO + O, -9.8

Proton affinity

substituent: molecule, product, proton affinity (kcal/mol)
- isopropyl: CC(=O)c1ccc(C(C)C)nn1, CC(=O)c1ccc(C(C)C)[nH+]n1, 222.6
- ethyl: CCc1ccc(C(C)=O)nn1, CCc1ccc(C(C)=O)n[nH+]1, 221.4
- chloro: CC(=O)c1ccc(Cl)nn1, CC(=O)c1ccc(Cl)[nH+]n1, 210.4
- acetamido: CC(=O)Nc1ccc(C(C)=O)nn1, CC(=O)Nc1ccc(C(C)=O)n[nH+]1, 223.3
- acetyl: CC(=O)c1ccc(C(C)=O)nn1, CC(=O)c1ccc(C(C)=O)[nH+]n1, 214.2